# Enthalpies of isomers (computed, gas phase, 298.15 K)

## C11H16O2SSi (±0.7 kcal/mol)

isomer: enthalpy above the lowest of these (kcal/mol)
C[Si](C)(C)C(=O)CCC(=O)c1cccs1: 0.0
C[Si](C)(C)COC(=O)/C=C/c1cccs1: 0.2
C[Si](C)(C)[C@@H](O)/C=C/C(=O)c1cccs1: 10.3

## C11H21F3Si (±0.2 kcal/mol)

C[Si](C)(C)[C@@H]1CCC[C@@H](F)[C@H](C(F)F)C1: 0.0
C[Si](C)(C)[C@@H]1CCC[C@H](F)[C@@H](C(F)F)C1: 0.4
C[Si](C)(C)[C@@H]1CCC[C@H](F)[C@H](C(F)F)C1: 1.0
C[Si](C)(C)[C@@H]1CCC[C@@H](F)[C@@H](C(F)F)C1: 3.7